**Bonds broken and formed, calculated (isolated molecules, 298.15 K, bond dissociation enthalpies in kJ/mol, from a machine-learned potential, ±2 kJ/mol)**

NC(CBr)CC=O + Cl → ClCBr + NCCC=O
Broken: C-C in NC(CBr)CC=O 347.4, Cl-H in Cl 431.1
Formed: C-Cl in ClCBr 332.8, C-H in NCCC=O 384.8
ΔH = 778.5 - 717.6 = 60.9 kJ/mol

CC=CC(=O)CCCO + CCl → CC=CC(=O)CCC + OCCl
Broken: C-C in CC=CC(=O)CCCO 366.4, C-Cl in CCl 349.7
Formed: C-C in CC=CC(=O)CCC 373.8, C-Cl in OCCl 348.1
ΔH = 716.1 - 721.9 = -5.8 kJ/mol

C#CCC(CBr)=NC + [H][H] → CN=CCBr + C#CC
Broken: C-C in C#CCC(CBr)=NC 321.8, H-H in [H][H] 435.4
Formed: C-H in CN=CCBr 414.2, C-H in C#CC 382.9
ΔH = 757.2 - 797.1 = -39.9 kJ/mol

N#Cc1ccc(N)cc1 + S → N#Cc1ccc(N)cc1S + [H][H]
Broken: C-H in N#Cc1ccc(N)cc1 478.1, S-H in S 380.5
Formed: C-S in N#Cc1ccc(N)cc1S 377.3, H-H in [H][H] 435.4
ΔH = 858.6 - 812.7 = 45.9 kJ/mol